**Effects of one substituent (computed, gas phase, 298.15 K, ±0.6 kcal/mol)**

**Bond dissociation enthalpy**

| substituent | molecule | product | bond dissociation enthalpy (kcal/mol) |
| --- | --- | --- | --- |
| ethynyl | C#CN1CCN(c2ccccc2)CC1 | C#CN1C[CH]N(c2ccccc2)CC1 + [H] | 94.2 |
| hydroxy | ON1CCN(c2ccccc2)CC1 | ON1C[CH]N(c2ccccc2)CC1 + [H] | 91.4 |
| acetamido | CC(=O)NN1CCN(c2ccccc2)CC1 | CC(=O)NN1C[CH]N(c2ccccc2)CC1 + [H] | 91.3 |
| tert-butyl | CC(C)(C)N1CCN(c2ccccc2)CC1 | CC(C)(C)N1C[CH]N(c2ccccc2)CC1 + [H] | 92.8 |
| acetyl | CC(=O)N1CCN(c2ccccc2)CC1 | CC(=O)N1C[CH]N(c2ccccc2)CC1 + [H] | 91.3 |
| carbamoyl | NC(=O)N1CCN(c2ccccc2)CC1 | NC(=O)N1C[CH]N(c2ccccc2)CC1 + [H] | 91.2 |
| phenyl | c1ccc(N2CCN(c3ccccc3)CC2)cc1 | [CH]1CN(c2ccccc2)CCN1c1ccccc1 + [H] | 89.3 |
| chloro | ClN1CCN(c2ccccc2)CC1 | ClN1C[CH]N(c2ccccc2)CC1 + [H] | 91.1 |
| methylsulfonyl | CS(=O)(=O)N1CCN(c2ccccc2)CC1 | CS(=O)(=O)N1C[CH]N(c2ccccc2)CC1 + [H] | 94.2 |
| methoxy | CON1CCN(c2ccccc2)CC1 | CON1C[CH]N(c2ccccc2)CC1 + [H] | 91.3 |
| cyano | N#CN1CCN(c2ccccc2)CC1 | N#CN1C[CH]N(c2ccccc2)CC1 + [H] | 91.8 |
| acetoxy | CC(=O)ON1CCN(c2ccccc2)CC1 | CC(=O)ON1C[CH]N(c2ccccc2)CC1 + [H] | 91.3 |
| aminomethyl | NCN1CCN(c2ccccc2)CC1 | NCN1C[CH]N(c2ccccc2)CC1 + [H] | 93.3 |
| ethyl | CCN1CCN(c2ccccc2)CC1 | CCN1C[CH]N(c2ccccc2)CC1 + [H] | 94.4 |
| dimethylamino | CN(C)N1CCN(c2ccccc2)CC1 | CN(C)N1C[CH]N(c2ccccc2)CC1 + [H] | 91.7 |
| trifluoromethyl | FC(F)(F)N1CCN(c2ccccc2)CC1 | FC(F)(F)N1C[CH]N(c2ccccc2)CC1 + [H] | 93.1 |
| carboxy | O=C(O)N1CCN(c2ccccc2)CC1 | O=C(O)N1C[CH]N(c2ccccc2)CC1 + [H] | 89.3 |
| nitro | O=[N+]([O-])N1CCN(c2ccccc2)CC1 | O=[N+]([O-])N1C[CH]N(c2ccccc2)CC1 + [H] | 92.0 |
| cyclopropyl | c1ccc(N2CCN(C3CC3)CC2)cc1 | [CH]1CN(C2CC2)CCN1c1ccccc1 + [H] | 92.8 |
| mercapto | SN1CCN(c2ccccc2)CC1 | SN1C[CH]N(c2ccccc2)CC1 + [H] | 91.4 |

**Deprotonation enthalpy**

| substituent | molecule | product | deprotonation enthalpy (kcal/mol) |
| --- | --- | --- | --- |
| formyl | COCCSC(=O)CC=O | COCCSC(=O)[CH-]C=O | 330.2 |
| methylthio | COCCSC(=O)CSC | COCCSC(=O)[CH-]SC | 348.7 |
| fluoromethyl | COCCSC(=O)CCF | COCCSC(=O)[CH-]CF | 349.2 |
| H | COCCSC(C)=O | [CH2-]C(=O)SCCOC | 358.7 |
| ethynyl | C#CCC(=O)SCCOC | C#C[CH-]C(=O)SCCOC | 341.2 |
| mercapto | COCCSC(=O)CS | COCCSC(=O)[CH-]S | 347.7 |
| propargyl | C#CCCC(=O)SCCOC | C#CC[CH-]C(=O)SCCOC | 354.6 |

**Hydrogenation of the C#C bond to C=C with [H][H]**

| substituent | molecule | product | reaction enthalpy (kcal/mol) |
| --- | --- | --- | --- |
| acetoxy | CC(=O)NCC#COC(C)=O | CC(=O)NCC=COC(C)=O | -54.7 |
| hydroxymethyl | CC(=O)NCC#CCO | CC(=O)NCC=CCO | -44.5 |
| ethyl | CCC#CCNC(C)=O | CCC=CCNC(C)=O | -40.2 |
| allyl | C=CCC#CCNC(C)=O | C=CCC=CCNC(C)=O | -40.5 |
| carboxymethyl | CC(=O)NCC#CCC(=O)O | CC(=O)NCC=CCC(=O)O | -43.7 |
| benzyl | CC(=O)NCC#CCc1ccccc1 | CC(=O)NCC=CCc1ccccc1 | -41.3 |
| methylsulfonyl | CC(=O)NCC#CS(C)(=O)=O | CC(=O)NCC=CS(C)(=O)=O | -50.1 |
| H | C#CCNC(C)=O | C=CCNC(C)=O | -42.0 |
| bromo | CC(=O)NCC#CBr | CC(=O)NCC=CBr | -49.5 |